## Enthalpies of isomers, calculated (isolated molecules, 298.15 K)

### C18H23NO3S2 (±1 kcal/mol)

isomer	relative enthalpy (kcal/mol)
CCOc1csc(COC[C@H]2C[C@@]3(C#N)CSCC[C@@]3(C=O)C2)c1	26.3
NC(=O)[C@H]1C[C@H]2CC[C@H]2[C@@H]2CCS[C@]2(S(=O)(=O)c2ccccc2)C1	0.0

### C8H12O3 (±0.2 kcal/mol)

isomer	relative enthalpy (kcal/mol)
C=CO[C@H](/C=C/C(=O)O)CC	0.2
C=CO[C@H](/C=C\C(=O)O)CC	0.0

### C14H16N6O3S (±1 kcal/mol)

isomer	relative enthalpy (kcal/mol)
C=Cc1cc(Cc2nnc(S(C)(=O)=O)c(C(=O)CCN)n2)ncn1	4.1
CCOc1nnc(/N=C/[C@H](C#N)[C@](CC)(CC=O)c2cnsn2)o1	0.7
CC(=O)[C@H]1[C@H](CCO)[C@@H]1NC(=O)c1cnncc1Nc1csnn1	0.0

### C15H20F3NO2 (±0.3 kcal/mol)

isomer	relative enthalpy (kcal/mol)
FC(F)(F)c1occc1O[C@]12CCCCCN[C@H]1CCC2	0.2
FC(F)(F)c1occc1O[C@]12CCCCCN[C@@H]1CCC2	0.0

### C7H12N2O3 (±0.5 kcal/mol)

isomer	relative enthalpy (kcal/mol)
CC(=O)[C@H]1CCC[C@H]([N+](=O)[O-])N1	85.9
CC(=O)NCOCOCCC#N	40.6
C=CCNC(=O)OCNC(C)=O	18.1
NC(=O)[C@H]1CCC[C@H](C(=O)O)N1	0.0

### C13H13F3S (±0.7 kcal/mol)

isomer	relative enthalpy (kcal/mol)
C=C[C@H](Cc1ccccc1)S/C=C/C(F)(F)F	22.0
C=C[C@H](S/C=C/C)c1ccc(C(F)(F)F)cc1	21.8
C=C[C@H](S/C=C/c1ccc(C)cc1)C(F)(F)F	19.9
CSC1=CCC[C@H]1c1ccc(C(F)(F)F)cc1	2.3
FC(F)(F)c1cc2c(c(C[C@H]3CS3)c1)CCC2	0.0

### C8H8F2O3 (±0.2 kcal/mol)

isomer	relative enthalpy (kcal/mol)
C=C/C=C(/OC(C)=O)C(=O)C(F)F	1.8
C=C/C=C(\OC(C)=O)C(=O)C(F)F	0.0

### C10H17NOSi (±0.6 kcal/mol)

isomer	relative enthalpy (kcal/mol)
Cc1cccc([Si@](C)(CN)CO)c1	12.2
CC(C)(C)CO[SiH2]c1ccncc1	0.0